## Calculated bond lengths and angles of C[S@@](=O)CC(=N)C1CCC1 (gas phase, atoms numbered as in the SMILES, hydrogens last)

bond: length (Å)
C1-S2: 1.792
S2=O3: 1.485
S2-C4: 1.826
C4-C5: 1.501
C5=N6: 1.277
C5-C7: 1.495
C7-C8: 1.552
C8-C9: 1.544
C9-C10: 1.545
C10-C7: 1.541

angle: value (degrees)
C1-S2-O3: 106.8
C1-S2-C4: 97.7
O3-S2-C4: 107.8
S2-C4-C5: 113.3
C4-C5-N6: 117.8
C4-C5-C7: 116.0
N6-C5-C7: 126.3
C5-C7-C8: 118.2
C5-C7-C10: 120.5
C8-C7-C10: 88.5
C7-C8-C9: 87.5
C8-C9-C10: 88.7
C9-C10-C7: 87.9